Bond dissociation enthalpies, computed (isolated molecules, 298.15 K, from a machine-learned potential, ±1.9 kJ/mol)

CC(C)C=C[N+](=O)[O-]:

bond: radicals formed; bond dissociation enthalpy (kJ/mol)
C-H: CC(C)C=[C][N+](=O)[O-] + [H]; 488
C-H: CC(C)[C]=C[N+](=O)[O-] + [H]; 459
C-C: C[CH]C + [CH]=C[N+](=O)[O-]; 433
C-H: [CH2]C(C)C=C[N+](=O)[O-] + [H]; 428
C-H: C[C](C)C=C[N+](=O)[O-] + [H]; 337
C-N: [CH]=CC(C)C + O=[N+][O-]; 304
C-C: [CH3] + C[CH]C=C[N+](=O)[O-]; 302

NCCC(C=O)C=O:

N-H: [NH]CCC(C=O)C=O + [H]; 416
C-H: NC[CH]C(C=O)C=O + [H]; 414
C-H: N[CH]CC(C=O)C=O + [H]; 389
C-H: NCCC([C]=O)C=O + [H]; 370
C-N: [NH2] + [CH2]CC(C=O)C=O; 362
C-H: NCC[C](C=O)C=O + [H]; 352
C-C: [CH2]N + [CH2]C(C=O)C=O; 350
C-C: [CH2]CN + O=C[CH]C=O; 333
C-C: NCC[CH]C=O + [CH]=O; 301